Ladder of single atoms of Al and O, Al12O5, calculated

Start (Å):
O (-0.05, -0.07, 0.09); Al (-0.03, 1.62, 0.02); Al (0.04, 3.20, -0.04); Al (-0.02, 4.89, 0.03); Al (-0.04, 6.67, 0.03); Al (0.07, 8.35, -0.10); Al (-0.01, 10.03, 0.02); Al (3.43, 0.06, 0.05); Al (3.48, 1.54, -0.01); Al (3.52, 3.25, 0.06); Al (3.52, 4.85, -0.00); Al (3.52, 6.69, -0.04); Al (3.59, 8.21, -0.05); O (3.52, 9.93, -0.06); O (1.71, 1.83, -0.06); O (1.68, 5.20, -0.04); O (1.79, 8.42, -0.04)

Relaxed: Al12O5
Energy released: 1975 kcal/mol, ±2%

Tree of single atoms of O and Si, Si6O6

Start (Å):
O 0.03 0.02 0.04
Si -0.13 1.84 -0.02
O -0.03 3.65 0.01
Si 0.08 5.41 0.08
O 0.02 7.32 -0.06
Si -0.00 9.03 0.08
O -3.83 3.86 0.01
Si -1.94 3.08 -0.16
O 1.94 3.26 0.06
Si 4.01 3.91 0.02
O -2.64 7.08 0.02
Si 2.57 7.21 -0.10

Relaxed: Si6O6
Energy released: 2658 kJ/mol, ±2%